Vibrations (calculated, gas phase, harmonic)

**NC[C@H](CC(=O)O)c1ccco1, C8H11NO3**

Harmonic vibrations (cm^-1): 41, 63, 76, 123, 133, 142, 236, 266, 304, 332, 376, 424, 502, 548, 610, 622, 672, 680, 746, 792, 817, 848, 875, 888, 899, 909, 940, 977, 1030, 1043, 1099, 1105, 1128, 1154, 1182, 1190, 1220, 1259, 1264, 1292, 1317, 1362, 1367, 1420, 1426, 1446, 1469, 1523, 1552, 1638, 1657, 1812, 3013, 3042, 3050, 3069, 3115, 3258, 3268, 3293, 3501, 3594, 3772
Zero-point energy: 118.3 kcal/mol
Entropy at 298.15 K (vibrations below 60 cm^-1 counted as 60): 447.5 J/(mol K)
Rotational constants (GHz): 1.946, 0.514, 0.457

**NC[C@H](CC(F)(F)F)[C@H]1CO1, C6H10F3NO**

Harmonic vibrations (cm^-1): 29, 78, 95, 107, 149, 184, 223, 234, 302, 328, 373, 438, 474, 511, 544, 582, 675, 805, 843, 856, 878, 914, 944, 962, 1025, 1058, 1096, 1103, 1141, 1152, 1164, 1175, 1206, 1225, 1277, 1290, 1292, 1332, 1342, 1365, 1418, 1428, 1468, 1492, 1520, 1538, 1662, 3020, 3042, 3065, 3071, 3111, 3116, 3131, 3212, 3508, 3594
Zero-point energy: 104.6 kcal/mol
Entropy at 298.15 K (vibrations below 60 cm^-1 counted as 60): 439.6 J/(mol K)
Rotational constants (GHz): 1.322, 0.843, 0.590

**NC[C@H](CC(F)(F)F)[C@@H]1CO1, C6H10F3NO**

Harmonic vibrations (cm^-1): 45, 70, 98, 123, 142, 195, 237, 241, 300, 322, 382, 409, 484, 544, 558, 622, 675, 809, 840, 860, 871, 896, 944, 955, 982, 1065, 1090, 1108, 1143, 1151, 1163, 1188, 1203, 1238, 1277, 1283, 1299, 1305, 1357, 1379, 1410, 1428, 1465, 1492, 1515, 1535, 1669, 3028, 3058, 3074, 3079, 3111, 3128, 3151, 3206, 3521, 3603
Zero-point energy: 104.8 kcal/mol
Entropy at 298.15 K (vibrations below 60 cm^-1 counted as 60): 438.0 J/(mol K)
Rotational constants (GHz): 1.642, 0.703, 0.574